**Weakest bonds (calculated, gas phase, 298.15 K, ±0.4 kcal/mol)**

{"molecule": "OOC=CCl", "weakest_bond": "O-O", "bond_dissociation_enthalpy_kcal_per_mol": 15.9}